**Computed effects of one substituent (isolated molecules, 298.15 K, ±2 kJ/mol)**

**Bond dissociation enthalpy**

substituent,molecule,product,bond dissociation enthalpy (kJ/mol)
vinyl,C=Cc1ccc(C(=O)OC)cc1,C=Cc1[c]cc(C(=O)OC)cc1 + [H],470.1
methylthio,COC(=O)c1ccc(SC)cc1,COC(=O)c1c[c]c(SC)cc1 + [H],470.4
acetyl,COC(=O)c1ccc(C(C)=O)cc1,COC(=O)c1c[c]c(C(C)=O)cc1 + [H],469.1
dimethylphosphoryl,COC(=O)c1ccc(P(C)(C)=O)cc1,COC(=O)c1c[c]c(P(C)(C)=O)cc1 + [H],481.5
acetamido,COC(=O)c1ccc(NC(C)=O)cc1,COC(=O)c1c[c]c(NC(C)=O)cc1 + [H],473.6
phenoxy,COC(=O)c1ccc(Oc2ccccc2)cc1,COC(=O)c1c[c]c(Oc2ccccc2)cc1 + [H],475.8
nitro,COC(=O)c1ccc([N+](=O)[O-])cc1,COC(=O)c1c[c]c([N+](=O)[O-])cc1 + [H],484.4
carbamoyl,COC(=O)c1ccc(C(N)=O)cc1,COC(=O)c1c[c]c(C(N)=O)cc1 + [H],465.2

substituent,molecule,product,bond dissociation enthalpy (kJ/mol)
carboxy,N=C(CC(=O)O)c1ccco1,N=C([CH]C(=O)O)c1ccco1 + [H],372.0
4-(trifluoromethyl)phenyl,N=C(Cc1ccc(C(F)(F)F)cc1)c1ccco1,N=C([CH]c1ccc(C(F)(F)F)cc1)c1ccco1 + [H],352.8
trifluoromethoxy,N=C(COC(F)(F)F)c1ccco1,N=C([CH]OC(F)(F)F)c1ccco1 + [H],374.7
H,CC(=N)c1ccco1,[CH2]C(=N)c1ccco1 + [H],393.4
4-methoxyphenyl,COc1ccc(CC(=N)c2ccco2)cc1,COc1ccc([CH]C(=N)c2ccco2)cc1 + [H],346.3
2-thienyl,N=C(Cc1cccs1)c1ccco1,N=C([CH]c1cccs1)c1ccco1 + [H],329.1
acetoxy,CC(=O)OCC(=N)c1ccco1,CC(=O)O[CH]C(=N)c1ccco1 + [H],368.8

**Deprotonation enthalpy**

substituent,molecule,product,deprotonation enthalpy (kJ/mol)
amino,NCNC[N+](=O)[O-],NCN[CH-][N+](=O)[O-],1471.5
methoxycarbonyl,COC(=O)CNC[N+](=O)[O-],COC(=O)CN[CH-][N+](=O)[O-],1479.5
tert-butyl,CC(C)(C)CNC[N+](=O)[O-],CC(C)(C)CN[CH-][N+](=O)[O-],1485.2
acetyl,CC(=O)CNC[N+](=O)[O-],CC(=O)CN[CH-][N+](=O)[O-],1474.3
trifluoromethyl,O=[N+]([O-])CNCC(F)(F)F,O=[N+]([O-])[CH-]NCC(F)(F)F,1457.0
hydroxy,O=[N+]([O-])CNCO,O=[N+]([O-])[CH-]NCO,1449.6
formyl,O=CCNC[N+](=O)[O-],O=CCN[CH-][N+](=O)[O-],1465.4
mercapto,O=[N+]([O-])CNCS,O=[N+]([O-])[CH-]NCS,1469.4